**Electron affinities of radicals (calculated, gas phase, 298.15 K, from a machine-learned potential, ±0.018 eV)**

| radical | anion | electron affinity (eV) |
| --- | --- | --- |
| CC([NH])CCBr | CC([NH-])CCBr | 1.250 |
| C=N[CH]C#N | C=N[CH-]C#N | 1.874 |